# Vibrations of O=C(O)c1cccc(CCC2CC2)c1, C12H14O2 (computed, gas phase, harmonic)

Harmonic vibrations (cm^-1): 20, 38, 52, 75, 133, 157, 184, 210, 274, 335, 371, 395, 426, 454, 490, 530, 574, 625, 641, 707, 731, 757, 771, 791, 831, 834, 866, 898, 920, 946, 951, 956, 1003, 1016, 1023, 1045, 1049, 1075, 1113, 1120, 1140, 1154, 1185, 1193, 1199, 1205, 1231, 1252, 1276, 1325, 1345, 1356, 1364, 1389, 1433, 1474, 1481, 1487, 1496, 1520, 1522, 1634, 1658, 1797, 3022, 3041, 3066, 3091, 3139, 3145, 3163, 3169, 3195, 3197, 3223, 3226, 3239, 3779
Zero-point energy: 617 kJ/mol
Entropy at 298.15 K (vibrations below 60 cm^-1 counted as 60): 475.4 J/(mol K)
Rotational constants (GHz): 1.062, 0.407, 0.326